## Bond lengths and angles of NC[C@@H]1CCC[C@H](F)O1 (calculated, gas phase, atoms numbered as in the SMILES, hydrogens last)

bond,length (Å)
N1-C2,1.457
C2-C3,1.509
C3-C4,1.519
C4-C5,1.525
C5-C6,1.527
C6-C7,1.508
C7-F8,1.366
C7-O9,1.394
O9-C3,1.431

angle,value (degrees)
N1-C2-C3,109.7
C2-C3-C4,113.5
C2-C3-O9,106.0
C4-C3-O9,110.1
C3-C4-C5,110.2
C4-C5-C6,110.1
C5-C6-C7,109.0
C6-C7-F8,110.3
C6-C7-O9,111.5
F8-C7-O9,105.8
C7-O9-C3,112.0